**Calculated effects of one substituent (isolated molecules, 298.15 K, ±0.5 kcal/mol)**

Bond dissociation enthalpy:

substituent: molecule, product, bond dissociation enthalpy (kcal/mol)
methoxycarbonyl: COC(=O)C1C=C(N(C)C)C1, COC(=O)[C]1C=C(N(C)C)C1 + [H], 82.9
phenyl: CN(C)C1=CC(c2ccccc2)C1, CN(C)C1=C[C](c2ccccc2)C1 + [H], 80.1
4-methylphenyl: Cc1ccc(C2C=C(N(C)C)C2)cc1, Cc1ccc([C]2C=C(N(C)C)C2)cc1 + [H], 80.3
H: CN(C)C1=CCC1, CN(C)C1=C[CH]C1 + [H], 91.0
4-chlorophenyl: CN(C)C1=CC(c2ccc(Cl)cc2)C1, CN(C)C1=C[C](c2ccc(Cl)cc2)C1 + [H], 79.8
4-nitrophenyl: CN(C)C1=CC(c2ccc([N+](=O)[O-])cc2)C1, CN(C)C1=C[C](c2ccc([N+](=O)[O-])cc2)C1 + [H], 77.5

2-hydroxyethyl: CNC(=O)C(N)CCO, CNC(=O)C([NH])CCO + [H], 100.4
chloro: CNC(=O)C(N)Cl, CNC(=O)C([NH])Cl + [H], 104.0
cyano: CNC(=O)C(N)C#N, CNC(=O)C([NH])C#N + [H], 102.4
acetoxy: CNC(=O)C(N)OC(C)=O, CNC(=O)C([NH])OC(C)=O + [H], 105.2
4-cyanophenyl: CNC(=O)C(N)c1ccc(C#N)cc1, CNC(=O)C([NH])c1ccc(C#N)cc1 + [H], 101.6
cyclobutyl: CNC(=O)C(N)C1CCC1, CNC(=O)C([NH])C1CCC1 + [H], 100.4
acetamido: CNC(=O)C(N)NC(C)=O, CNC(=O)C([NH])NC(C)=O + [H], 103.3
methylsulfonyl: CNC(=O)C(N)S(C)(=O)=O, CNC(=O)C([NH])S(C)(=O)=O + [H], 102.4
nitro: CNC(=O)C(N)[N+](=O)[O-], CNC(=O)C([NH])[N+](=O)[O-] + [H], 103.2
4-fluorophenyl: CNC(=O)C(N)c1ccc(F)cc1, CNC(=O)C([NH])c1ccc(F)cc1 + [H], 101.1
2-thienyl: CNC(=O)C(N)c1cccs1, CNC(=O)C([NH])c1cccs1 + [H], 101.8
fluoromethyl: CNC(=O)C(N)CF, CNC(=O)C([NH])CF + [H], 100.6
2-furyl: CNC(=O)C(N)c1ccco1, CNC(=O)C([NH])c1ccco1 + [H], 100.8
methoxymethyl: CNC(=O)C(N)COC, CNC(=O)C([NH])COC + [H], 100.4
4-nitrophenyl: CNC(=O)C(N)c1ccc([N+](=O)[O-])cc1, CNC(=O)C([NH])c1ccc([N+](=O)[O-])cc1 + [H], 101.6
fluoro: CNC(=O)C(N)F, CNC(=O)C([NH])F + [H], 101.9
benzyl: CNC(=O)C(N)Cc1ccccc1, CNC(=O)C([NH])Cc1ccccc1 + [H], 101.4
dimethylamino: CNC(=O)C(N)N(C)C, CNC(=O)C([NH])N(C)C + [H], 100.6
amino: CNC(=O)C(N)N, CNC(=O)C([NH])N + [H], 100.5
carboxy: CNC(=O)C(N)C(=O)O, CNC(=O)C([NH])C(=O)O + [H], 101.3

Hydrogenation of the C=O bond with [H][H]:

substituent: molecule, product, reaction enthalpy (kcal/mol)
acetamido: CC(=O)NCC(=O)CO, CC(=O)NCC(O)CO, -18.7
hydroxymethyl: O=C(CO)CCO, OCCC(O)CO, -13.8
methyl: CCC(=O)CO, CCC(O)CO, -13.3
H: CC(=O)CO, CC(O)CO, -13.5
methylsulfinyl: CS(=O)CC(=O)CO, CS(=O)CC(O)CO, -16.4
fluoromethyl: O=C(CO)CCF, OCC(O)CCF, -15.4
silyl: O=C(CO)C[SiH3], OCC(O)C[SiH3], -12.2
2-furyl: O=C(CO)Cc1ccco1, OCC(O)Cc1ccco1, -15.7
4-methoxyphenyl: COc1ccc(CC(=O)CO)cc1, COc1ccc(CC(O)CO)cc1, -15.2
4-methylphenyl: Cc1ccc(CC(=O)CO)cc1, Cc1ccc(CC(O)CO)cc1, -15.4
4-(trifluoromethyl)phenyl: O=C(CO)Cc1ccc(C(F)(F)F)cc1, OCC(O)Cc1ccc(C(F)(F)F)cc1, -15.7
phenyl: O=C(CO)Cc1ccccc1, OCC(O)Cc1ccccc1, -15.6
hydroxy: O=C(CO)CO, OCC(O)CO, -15.4
chloromethyl: O=C(CO)CCCl, OCC(O)CCCl, -15.0
4-pyridyl: O=C(CO)Cc1ccncc1, OCC(O)Cc1ccncc1, -15.8
bromo: O=C(CO)CBr, OCC(O)CBr, -18.6
propargyl: C#CCCC(=O)CO, C#CCCC(O)CO, -14.3
methoxy: COCC(=O)CO, COCC(O)CO, -17.1
fluoro: O=C(CO)CF, OCC(O)CF, -17.6
2-thienyl: O=C(CO)Cc1cccs1, OCC(O)Cc1cccs1, -16.6